Bond strengths (computed, gas phase, 298.15 K, from a machine-learned potential, ±0.5 kcal/mol):

CCOC(=O)C(O)C(C)=O

bond	radicals formed	bond dissociation enthalpy (kcal/mol)
C-C	methyl radical ([CH3]) + [CH2]OC(=O)C(O)C(C)=O	90.9
C-O	ethyl radical ([CH2]C) + CC(=O)C(O)C([O])=O	90.8
C-O	CC[O] + CC(=O)C(O)[C]=O	99.5
C-C	CCO[C]=O + CC(=O)[CH]O	71.5
C-O	CCOC(=O)[CH]C(C)=O + hydroxyl radical ([OH])	87.3
C-C	CCOC(=O)[CH]O + acetyl radical (C[C]=O)	67.0
C-C	CCOC(=O)C(O)[C]=O + methyl radical ([CH3])	86.6
C-H	[CH2]COC(=O)C(O)C(C)=O + hydrogen atom ([H])	103.0
C-H	C[CH]OC(=O)C(O)C(C)=O + hydrogen atom ([H])	98.2
C-H	CCOC(=O)[C](O)C(C)=O + hydrogen atom ([H])	77.4
O-H	CCOC(=O)C([O])C(C)=O + hydrogen atom ([H])	108.3
C-H	[CH2]C(=O)C(O)C(=O)OCC + hydrogen atom ([H])	96.5

CC(=O)CC(C[SiH3])OC(C)=O

bond	radicals formed	bond dissociation enthalpy (kcal/mol)
C-C	methyl radical ([CH3]) + CC(=O)OC(C[SiH3])C[C]=O	85.2
C-C	acetyl radical (C[C]=O) + [CH2]C(C[SiH3])OC(C)=O	84.6
C-C	[CH2]C(C)=O + CC(=O)O[CH]C[SiH3]	82.4
C-C	CC(=O)C[CH]OC(C)=O + [CH2][SiH3]	87.5
C-Si	[CH2]C(CC(C)=O)OC(C)=O + [SiH3]	87.2
C-O	CC(=O)C[CH]C[SiH3] + CC([O])=O	87.9
C-O	CC(=O)CC([O])C[SiH3] + acetyl radical (C[C]=O)	100.3
C-C	CC(=O)CC(C[SiH3])O[C]=O + methyl radical ([CH3])	94.3
C-H	[CH2]C(=O)CC(C[SiH3])OC(C)=O + hydrogen atom ([H])	96.4
C-H	CC(=O)[CH]C(C[SiH3])OC(C)=O + hydrogen atom ([H])	93.6
C-H	CC(=O)C[C](C[SiH3])OC(C)=O + hydrogen atom ([H])	96.4
C-H	CC(=O)CC([CH][SiH3])OC(C)=O + hydrogen atom ([H])	97.9
Si-H	CC(=O)CC(C[SiH2])OC(C)=O + hydrogen atom ([H])	92.7
C-H	[CH2]C(=O)OC(C[SiH3])CC(C)=O + hydrogen atom ([H])	98.5

Cc1nc(CC23CCCCC2CCc2nocc23)ccc1Cl

bond	radicals formed	bond dissociation enthalpy (kcal/mol)
C-C	methyl radical ([CH3]) + Clc1[c]nc(CC23CCCCC2CCc2nocc23)cc1	101.6
C-C	Cc1n[c]ccc1Cl + [CH2]C12CCCCC1CCc1nocc12	100.9
C-C	[CH2]c1ccc(Cl)c(C)n1 + c1onc2c1[C]1CCCCC1CC2	64.5
C-Cl	Cc1[c]ccc(CC23CCCCC2CCc2nocc23)n1 + chlorine atom ([Cl])	96.5
C-H	[CH2]c1nc(CC23CCCCC2CCc2nocc23)ccc1Cl + hydrogen atom ([H])	91.3
C-H	Cc1nc([CH]C23CCCCC2CCc2nocc23)ccc1Cl + hydrogen atom ([H])	88.9
C-H	Cc1nc(CC23[CH]CCCC2CCc2nocc23)ccc1Cl + hydrogen atom ([H])	98.9
C-H	Cc1nc(CC23C[CH]CCC2CCc2nocc23)ccc1Cl + hydrogen atom ([H])	98.5
C-H	Cc1nc(CC23CC[CH]CC2CCc2nocc23)ccc1Cl + hydrogen atom ([H])	98.3
C-H	Cc1nc(CC23CCC[CH]C2CCc2nocc23)ccc1Cl + hydrogen atom ([H])	97.7
C-H	Cc1nc(CC23CCCC[C]2CCc2nocc23)ccc1Cl + hydrogen atom ([H])	95.3
C-H	Cc1nc(CC23CCCCC2[CH]Cc2nocc23)ccc1Cl + hydrogen atom ([H])	97.4
C-H	Cc1nc(CC23CCCCC2C[CH]c2nocc23)ccc1Cl + hydrogen atom ([H])	89.8
C-H	Cc1nc(CC23CCCCC2CCc2no[c]c23)ccc1Cl + hydrogen atom ([H])	117.4
C-H	Cc1nc(CC23CCCCC2CCc2nocc23)[c]cc1Cl + hydrogen atom ([H])	112.8
C-H	Cc1nc(CC23CCCCC2CCc2nocc23)c[c]c1Cl + hydrogen atom ([H])	113.2

CC(C)(C)C1=CCCC1c1ccccc1

bond	radicals formed	bond dissociation enthalpy (kcal/mol)
C-C	methyl radical ([CH3]) + C[C](C)C1=CCCC1c1ccccc1	72.8
C-C	tert-butyl radical (C[C](C)C) + [C]1=CCCC1c1ccccc1	101.9
C-C	CC(C)(C)C1=CCC[CH]1 + phenyl radical ([c]1ccccc1)	88.2
C-H	[CH2]C(C)(C)C1=CCCC1c1ccccc1 + hydrogen atom ([H])	102.2
C-H	CC(C)(C)C1=[C]CCC1c1ccccc1 + hydrogen atom ([H])	113.0
C-H	CC(C)(C)C1=C[CH]CC1c1ccccc1 + hydrogen atom ([H])	84.6
C-H	CC(C)(C)C1=CC[CH]C1c1ccccc1 + hydrogen atom ([H])	97.1
C-H	CC(C)(C)C1=CCC[C]1c1ccccc1 + hydrogen atom ([H])	85.1
C-H	CC(C)(C)C1=CCCC1c1[c]cccc1 + hydrogen atom ([H])	112.4
C-H	CC(C)(C)C1=CCCC1c1c[c]ccc1 + hydrogen atom ([H])	112.2
C-H	CC(C)(C)C1=CCCC1c1cc[c]cc1 + hydrogen atom ([H])	112.9

CSc1ccccc1[N+](=O)[O-]

bond	radicals formed	bond dissociation enthalpy (kcal/mol)
C-S	methyl radical ([CH3]) + O=[N+]([O-])c1ccccc1[S]	69.3
C-S	C[S] + O=[N+]([O-])c1[c]cccc1	83.7
C-H	[CH2]Sc1ccccc1[N+](=O)[O-] + hydrogen atom ([H])	96.1
C-H	CSc1[c]cccc1[N+](=O)[O-] + hydrogen atom ([H])	113.7
C-H	CSc1c[c]ccc1[N+](=O)[O-] + hydrogen atom ([H])	113.2
C-H	CSc1cc[c]cc1[N+](=O)[O-] + hydrogen atom ([H])	113.7
C-H	CSc1ccc[c]c1[N+](=O)[O-] + hydrogen atom ([H])	115.1
C-N	CSc1[c]cccc1 + O=[N+][O-]	67.6

O=C(O)c1ncccc1C1CC1

bond	radicals formed	bond dissociation enthalpy (kcal/mol)
C-O	O=[C]c1ncccc1C1CC1 + hydroxyl radical ([OH])	112.1
C-C	O=[C]O + [c]1ncccc1C1CC1	99.3
C-C	O=C(O)c1[c]cccn1 + [CH]1CC1	113.8
O-H	[O]C(=O)c1ncccc1C1CC1 + hydrogen atom ([H])	112.0
C-H	O=C(O)c1n[c]ccc1C1CC1 + hydrogen atom ([H])	109.3
C-H	O=C(O)c1nc[c]cc1C1CC1 + hydrogen atom ([H])	113.7
C-H	O=C(O)c1ncc[c]c1C1CC1 + hydrogen atom ([H])	111.3
C-H	O=C(O)c1ncccc1[C]1CC1 + hydrogen atom ([H])	97.6
C-H	O=C(O)c1ncccc1C1[CH]C1 + hydrogen atom ([H])	108.0

CC(=O)c1ccc(C=O)[nH]1

bond	radicals formed	bond dissociation enthalpy (kcal/mol)
C-C	methyl radical ([CH3]) + O=[C]c1ccc(C=O)[nH]1	87.8
C-C	acetyl radical (C[C]=O) + O=Cc1cc[c][nH]1	107.7
C-C	CC(=O)c1cc[c][nH]1 + formyl radical ([CH]=O)	107.9
C-H	[CH2]C(=O)c1ccc(C=O)[nH]1 + hydrogen atom ([H])	96.2
C-H	CC(=O)c1[c]cc(C=O)[nH]1 + hydrogen atom ([H])	119.5
C-H	CC(=O)c1c[c]c(C=O)[nH]1 + hydrogen atom ([H])	119.7
C-H	CC(=O)c1ccc([C]=O)[nH]1 + hydrogen atom ([H])	92.2
N-H	CC(=O)C1=CC=C(C=O)[N]1 + hydrogen atom ([H])	100.5

ClC1CCCO1

bond	radicals formed	bond dissociation enthalpy (kcal/mol)
C-Cl	chlorine atom ([Cl]) + [CH]1CCCO1	83.9
C-H	Cl[C]1CCCO1 + hydrogen atom ([H])	96.5
C-H	ClC1[CH]CCO1 + hydrogen atom ([H])	97.6
C-H	ClC1C[CH]CO1 + hydrogen atom ([H])	98.6
C-H	ClC1CC[CH]O1 + hydrogen atom ([H])	95.9